# Enthalpies of isomers (calculated, gas phase, 298.15 K)

## C6H15N2P (±0.008 eV)

isomer                     ΔH relative to the lowest isomer listed (eV)
CN(C)[C@@H]1N[C@H]1P(C)C   0.000
CN(C)[C@@H]1N[C@@H]1P(C)C  0.051

## C12H18O3 (±0.03 eV)

isomer                       ΔH relative to the lowest isomer listed (eV)
CO[C@@](O)(CC(C)C)Oc1ccccc1  0.000
COCC[C@@](O)(Cc1ccccc1)OC    0.385

## C11H23N (±0.01 eV)

isomer                            ΔH relative to the lowest isomer listed (eV)
CN(C)[C@@H]1CC[C@@H](C(C)(C)C)C1  0.000
CN(C)[C@@H]1CC[C@H](C(C)(C)C)C1   0.013

## C5H8F3NO2 (±0.02 eV)

isomer                        ΔH relative to the lowest isomer listed (eV)
N[C@@]1(OC(F)(F)F)CCOC1       0.000
FC(F)(F)O[C@@H]1CCOCN1        0.019
FC(F)(F)O[C@@H]1CNCOC1        0.179
O[C@@H](C[C@H]1CN1)OC(F)(F)F  0.560